Distorted molecules: calculated positions (Å), displacements from the relaxed shape (Å), forces (eV/Å, ±0.009) and work on the way back, half of force times distance (eV); atoms in the order of the SMILES, hydrogens last

**C[S@@](=O)/C=C\C(=O)COC(F)(F)F**

20
positions, displacements, forces, work
C 1.85 -2.93 0.45 0.07 0.05 -0.06 -12.24 3.43 1.59 0.39
S 1.77 -1.98 -1.06 -0.03 0.13 0.00 0.52 -4.07 -3.69 0.27
O 1.81 -3.23 -2.20 -0.08 -0.08 -0.08 -0.28 3.95 3.14 0.27
C 0.06 -1.47 -1.07 -0.01 0.18 -0.02 0.21 -7.92 -3.33 0.68
C -0.51 -0.46 -0.58 -0.04 0.08 -0.05 -3.62 3.54 2.56 -0.15
C 0.19 0.43 0.30 -0.16 0.02 0.06 9.42 -0.04 2.21 0.69
O 1.54 0.13 0.68 0.09 0.01 0.02 -6.92 0.88 -1.80 0.33
C -0.05 1.86 0.67 0.12 0.05 0.16 -3.16 -6.48 -24.55 2.32
O -1.48 1.87 0.02 0.06 -0.03 -0.10 -1.74 1.68 0.46 0.10
C -2.17 3.08 0.04 -0.09 -0.04 -0.21 10.98 -0.74 8.02 1.32
F -1.36 3.99 -0.42 0.10 -0.04 0.08 -1.05 1.16 -2.62 0.18
F -3.34 3.08 -0.05 0.00 0.02 0.07 -7.07 -0.18 -3.15 0.11
F -2.03 3.57 1.52 0.00 0.00 0.01 -0.23 -1.07 -1.26 0.01
H 1.35 -2.11 1.29 -0.21 0.17 -0.02 2.37 -2.53 -1.80 0.45
H 0.99 -3.85 0.42 -0.04 -0.08 -0.03 2.33 2.58 -0.31 0.15
H 2.69 -3.35 0.47 -0.08 0.06 -0.16 7.27 -2.91 0.90 0.45
H -0.61 -2.44 -1.63 -0.11 -0.10 0.02 2.08 3.12 1.38 0.26
H -1.62 -0.37 -0.65 -0.11 -0.05 0.05 1.01 0.14 -0.13 0.06
H 0.48 2.55 0.03 0.04 0.04 0.10 0.57 -0.30 0.12 -0.01
H -0.05 2.07 1.45 0.00 0.05 -0.12 -0.46 5.77 22.26 1.19

Sum of the work: 9.05 eV. Energy above the relaxed shape: 9.03 eV

**CC(C)(C)c1cccc(/C=C\C(F)F)c1**

31
positions, displacements, forces, work
C -1.99 -0.94 -2.33 0.00 0.00 0.00 0.13 0.06 -0.03 0.00
C -1.33 -0.96 -0.96 0.00 0.00 0.00 0.04 -0.12 0.53 0.00
C -2.33 -0.40 0.06 0.00 0.00 0.00 0.06 0.01 0.06 0.00
C -1.00 -2.41 -0.59 0.00 0.00 0.00 0.07 0.04 0.06 0.00
C -0.06 -0.12 -0.92 0.00 0.00 0.00 -2.25 0.22 -6.36 0.00
C 0.47 0.50 -2.05 0.00 0.00 0.00 -0.46 0.11 -1.64 0.00
C 1.66 1.23 -1.97 0.00 0.00 0.00 0.07 0.09 -0.16 0.00
C 2.33 1.36 -0.77 0.00 0.00 0.00 1.33 0.90 -0.29 0.00
C 1.80 0.76 0.38 0.00 0.00 0.00 5.51 3.86 -0.98 0.00
C 2.51 0.93 1.66 0.00 0.00 0.00 -0.47 -0.29 0.19 0.00
C 1.96 1.12 2.87 0.00 0.00 0.00 0.03 0.00 -0.08 0.00
C 0.50 1.28 3.11 0.00 0.00 0.00 -0.14 -0.16 -0.02 0.00
F -0.06 0.11 3.57 0.00 0.00 0.00 0.05 0.11 0.03 0.00
F 0.31 2.20 4.09 0.00 0.00 0.00 0.02 0.02 0.00 0.00
C 0.74 0.17 0.02 0.11 0.16 -0.27 -5.26 -6.66 12.04 2.45
H -1.35 -1.38 -3.09 0.00 0.00 0.00 -0.01 0.01 0.01 0.00
H -2.25 0.07 -2.64 0.00 0.00 0.00 -0.01 0.02 -0.01 0.00
H -2.91 -1.53 -2.30 0.00 0.00 0.00 0.04 0.01 0.04 0.00
H -3.26 -0.98 0.04 0.00 0.00 0.00 0.01 -0.01 -0.02 0.00
H -1.94 -0.44 1.08 0.00 0.00 0.00 0.03 0.01 -0.03 0.00
H -2.58 0.64 -0.17 0.00 0.00 0.00 -0.02 0.01 -0.02 0.00
H -1.90 -3.02 -0.62 0.00 0.00 0.00 -0.01 0.01 0.00 0.00
H -0.57 -2.48 0.40 0.00 0.00 0.00 0.00 0.03 -0.02 0.00
H -0.28 -2.83 -1.30 0.00 0.00 0.00 -0.01 -0.01 -0.02 0.00
H -0.03 0.42 -3.00 0.00 0.00 0.00 0.08 0.08 -0.20 0.00
H 2.05 1.70 -2.86 0.00 0.00 0.00 -0.01 -0.02 0.03 0.00
H 3.25 1.93 -0.71 0.00 0.00 0.00 0.09 0.09 -0.17 0.00
H 3.59 0.92 1.61 0.00 0.00 0.00 -0.04 -0.03 -0.11 0.00
H 2.58 1.21 3.75 0.00 0.00 0.00 0.01 0.02 -0.02 0.00
H -0.07 1.59 2.23 0.00 0.00 0.00 0.01 -0.02 0.00 0.00
H 0.27 -0.50 1.17 0.00 0.00 0.00 1.11 1.62 -2.82 0.00

Sum of the work: 2.45 eV. Energy above the relaxed shape: 2.80 eV

**C=C[C@@H](CC1CCC1)OC(C)=O**

28
positions, displacements, forces, work
C -2.59 -1.43 -0.79 0.01 -0.07 0.04 -3.14 7.81 -4.07 0.37
C -2.11 -0.11 -0.57 0.00 0.02 0.12 -3.11 -2.58 -4.72 0.31
C -0.90 0.13 0.16 0.09 -0.08 -0.08 -4.50 1.35 3.68 0.40
C 0.22 0.59 -0.51 -0.05 -0.06 -0.02 5.95 5.10 -2.11 0.28
C 0.98 -0.47 -1.27 0.05 0.03 -0.05 -3.60 -1.79 -0.18 0.11
C 1.63 -1.64 -0.35 0.12 0.03 0.03 -5.40 -0.49 -3.31 0.38
C 2.65 -1.71 -1.31 -0.05 0.01 0.06 5.02 -0.34 -3.82 0.24
C 2.33 -0.33 -1.85 -0.01 -0.04 -0.04 2.04 1.65 1.66 0.08
O -1.52 1.38 1.09 -0.05 0.08 0.03 1.21 -2.24 -2.68 0.16
C -0.90 1.47 2.21 -0.01 0.04 -0.05 4.15 -3.70 1.61 0.13
C -1.50 2.57 2.91 -0.04 -0.03 -0.10 3.64 1.71 4.98 0.35
O 0.10 0.69 2.60 0.13 -0.01 -0.08 -4.21 3.37 -1.46 0.23
H -3.46 -1.74 -1.49 -0.08 -0.16 0.05 1.61 1.39 1.08 0.15
H -2.31 -2.19 -0.31 -0.10 -0.01 -0.07 2.76 -5.46 3.99 0.25
H -2.47 0.76 -1.28 0.04 0.07 0.00 0.56 -1.84 1.65 0.05
H -0.83 -0.58 0.94 -0.06 0.05 0.05 1.01 -0.87 0.47 0.04
H 0.06 1.49 -1.28 0.04 0.04 -0.09 -0.38 -1.80 1.59 0.12
H 0.97 1.10 0.26 0.00 0.06 0.01 -1.45 -1.23 -1.31 0.04
H 0.19 -0.84 -2.08 -0.07 0.06 -0.09 1.78 0.05 1.59 0.13
H 1.82 -1.20 0.52 0.00 0.11 -0.08 1.26 1.57 3.98 0.07
H 0.91 -2.41 -0.30 0.00 0.15 -0.04 -0.29 -1.23 0.72 0.11
H 2.66 -2.33 -2.23 0.15 0.11 -0.06 -1.20 -0.70 0.84 0.15
H 3.69 -1.85 -1.02 0.00 0.05 -0.06 0.10 0.11 0.59 0.01
H 2.53 -0.13 -2.86 0.11 -0.09 0.01 -0.17 0.30 -1.65 0.03
H 2.89 0.41 -1.26 0.00 -0.04 -0.03 -0.14 -0.05 -0.16 0.00
H -2.52 2.52 3.02 0.02 0.02 -0.06 -2.34 -0.39 -0.03 0.03
H -1.25 3.48 2.36 0.00 -0.04 -0.09 0.04 0.13 0.25 0.01
H -1.03 2.61 4.06 -0.01 -0.05 0.07 -1.19 0.18 -3.19 0.11

Sum of the work: 4.36 eV. Energy above the relaxed shape: 4.47 eV

**CP(C)[C@@H](C=O)COC(F)(F)F**

22
positions, displacements, forces, work
C -2.19 -1.94 -0.58 0.00 0.00 0.00 0.00 0.00 -0.03 0.00
P -0.51 -1.37 -1.02 0.00 0.00 0.00 0.03 -0.11 -0.05 0.00
C 0.47 -2.41 0.14 0.00 0.00 0.00 0.01 -0.01 0.02 0.00
C -0.52 0.29 -0.14 0.00 0.00 0.00 -1.53 0.37 -2.58 0.00
C -0.81 0.13 1.24 -0.19 0.01 -0.11 12.11 0.41 0.06 1.15
O -1.66 -0.01 1.95 0.00 0.00 0.00 -8.65 -0.93 4.30 0.00
C 0.72 1.06 -0.52 0.00 0.00 0.00 0.03 0.03 0.63 0.00
O 0.62 2.36 0.09 0.00 0.00 0.00 -0.04 0.01 -0.06 0.00
C 1.69 3.15 -0.06 0.00 0.00 0.00 0.08 -0.04 0.09 0.00
F 1.45 4.30 0.53 0.00 0.00 0.00 -0.02 -0.01 -0.02 0.00
F 2.80 2.62 0.47 0.00 0.00 0.00 -0.04 0.02 -0.03 0.00
F 1.96 3.38 -1.35 0.00 0.00 0.00 -0.01 0.00 -0.04 0.00
H -2.40 -1.84 0.48 0.00 0.00 0.00 -0.03 -0.05 -0.02 0.00
H -2.93 -1.38 -1.15 0.00 0.00 0.00 -0.02 0.00 0.00 0.00
H -2.27 -2.99 -0.87 0.00 0.00 0.00 0.00 0.03 0.02 0.00
H 0.05 -2.46 1.14 0.00 0.00 0.00 0.03 0.03 0.00 0.00
H 1.50 -2.05 0.19 0.00 0.00 0.00 -0.04 0.01 0.02 0.00
H 0.50 -3.41 -0.28 0.00 0.00 0.00 -0.02 0.02 -0.03 0.00
H -1.41 0.80 -0.50 0.00 0.00 0.00 -0.04 0.12 -0.84 0.00
H 0.35 0.06 1.88 0.00 0.00 0.00 -1.69 0.20 -1.50 0.00
H 1.62 0.56 -0.16 0.00 0.00 0.00 -0.04 -0.02 0.06 0.00
H 0.79 1.18 -1.60 0.00 0.00 0.00 -0.13 -0.07 0.00 0.00

Sum of the work: 1.15 eV. Energy above the relaxed shape: 1.32 eV